Electron affinities of radicals, calculated (gas phase, 298.15 K, ±2 kJ/mol)

radical: anion; electron affinity (kJ/mol)
[CH2]C(=O)OCOC(=O)CS(C)(=O)=O: [CH2-]C(=O)OCOC(=O)CS(C)(=O)=O; 249.2
CC(=O)OCOC(=O)[CH]S(C)(=O)=O: CC(=O)OCOC(=O)[CH-]S(C)(=O)=O; 328.9
[CH2]S(=O)(=O)CC(=O)OCOC(C)=O: [CH2-]S(=O)(=O)CC(=O)OCOC(C)=O; 255.8
[CH2]C(=O)OCOC(=O)CS(C)=O: [CH2-]C(=O)OCOC(=O)CS(C)=O; 246.7
CC(=O)OCOC(=O)[CH]S(C)=O: CC(=O)OCOC(=O)[CH-]S(C)=O; 279.5
[CH2]S(=O)CC(=O)OCOC(C)=O: [CH2-]S(=O)CC(=O)OCOC(C)=O; 205.6